# Computed imine formation with methylamine with CN by substituent (isolated molecules, 298.15 K, ±2 kJ/mol)

| substituent | molecule | product | reaction enthalpy (kJ/mol) |
| --- | --- | --- | --- |
| nitro | O=CC(CC1CC1)[N+](=O)[O-] | CN=CC(CC1CC1)[N+](=O)[O-] + O | -28.8 |
| trifluoromethoxy | O=CC(CC1CC1)OC(F)(F)F | CN=CC(CC1CC1)OC(F)(F)F + O | -25.6 |
| 2-hydroxyethyl | O=CC(CCO)CC1CC1 | CN=CC(CCO)CC1CC1 + O | -23.3 |
| cyanomethyl | N#CCC(C=O)CC1CC1 | CN=CC(CC#N)CC1CC1 + O | -21.4 |
| 4-methoxyphenyl | COc1ccc(C(C=O)CC2CC2)cc1 | CN=CC(CC1CC1)c1ccc(OC)cc1 + O | -20.3 |
| aminomethyl | NCC(C=O)CC1CC1 | CN=CC(CN)CC1CC1 + O | -19.9 |
| H | O=CCCC1CC1 | CN=CCCC1CC1 + O | -18.3 |